# Computed bond strengths (isolated molecules, 298.15 K, some bonds left out, ±0.5 kcal/mol)

## CC(C)(C)CC(=O)CO

bond	radicals formed	bond dissociation enthalpy (kcal/mol)
C-C	[CH3] + C[C](C)CC(=O)CO	86.4
C-C	C[C](C)C + [CH2]C(=O)CO	80.8
C-C	[CH2]C(C)(C)C + O=[C]CO	86.8
C-C	CC(C)(C)C[C]=O + [CH2]O	81.7
C-O	[CH2]C(=O)CC(C)(C)C + [OH]	90.4
C-H	[CH2]C(C)(C)CC(=O)CO + [H]	102.3
C-H	CC(C)(C)[CH]C(=O)CO + [H]	92.4
C-H	CC(C)(C)CC(=O)[CH]O + [H]	80.6
O-H	CC(C)(C)CC(=O)C[O] + [H]	107.8

## C#CCCOC(=O)C=C

bond	radicals formed	bond dissociation enthalpy (kcal/mol)
C-C	[C]#C + [CH2]COC(=O)C=C	125.7
C-C	C#C[CH2] + [CH2]OC(=O)C=C	78.0
C-O	C#CC[CH2] + C=CC([O])=O	90.4
C-O	C#CCC[O] + C=C[C]=O	99.4
C-C	C#CCCO[C]=O + [CH]=C	105.0
C-H	[C]#CCCOC(=O)C=C + [H]	133.4
C-H	C#C[CH]COC(=O)C=C + [H]	90.6
C-H	C#CC[CH]OC(=O)C=C + [H]	98.9
C-H	C#CCCOC(=O)[C]=C + [H]	112.4
C-H	[CH]=CC(=O)OCCC#C + [H]	112.4

## CNC(=O)OCC(C)C

bond	radicals formed	bond dissociation enthalpy (kcal/mol)
C-N	[CH3] + CC(C)COC([NH])=O	94.6
C-N	C[NH] + CC(C)CO[C]=O	101.1
C-O	CN[C]=O + CC(C)C[O]	99.1
C-O	CNC([O])=O + [CH2]C(C)C	90.0
C-C	[CH2]OC(=O)NC + C[CH]C	88.1
C-C	C[CH]COC(=O)NC + [CH3]	89.4
C-H	[CH2]NC(=O)OCC(C)C + [H]	93.9
N-H	C[N]C(=O)OCC(C)C + [H]	107.2
C-H	CNC(=O)O[CH]C(C)C + [H]	98.3
C-H	CNC(=O)OC[C](C)C + [H]	97.2
C-H	[CH2]C(C)COC(=O)NC + [H]	101.9

## C=CC=CC(=O)C#CC

bond	radicals formed	bond dissociation enthalpy (kcal/mol)
C-C	[CH]=C + [CH]=CC(=O)C#CC	117.7
C-C	[CH]=CC=C + CC#C[C]=O	97.5
C-C	C=CC=C[C]=O + [C]#CC	116.4
C-C	[C]#CC(=O)C=CC=C + [CH3]	125.8
C-H	[CH]=CC=CC(=O)C#CC + [H]	112.0
C-H	C=[C]C=CC(=O)C#CC + [H]	98.2
C-H	C=C[C]=CC(=O)C#CC + [H]	102.7
C-H	C=CC=[C]C(=O)C#CC + [H]	113.4
C-H	[CH2]C#CC(=O)C=CC=C + [H]	90.3

## O=C(O)c1nc(S)cs1

bond	radicals formed	bond dissociation enthalpy (kcal/mol)
C-O	O=[C]c1nc(S)cs1 + [OH]	109.9
C-S	O=C(O)c1n[c]cs1 + [SH]	89.7
O-H	[O]C(=O)c1nc(S)cs1 + [H]	112.3
S-H	O=C(O)c1nc([S])cs1 + [H]	80.9
C-H	O=C(O)c1nc(S)[c]s1 + [H]	119.6

## C#Cc1cocc1C=O

bond	radicals formed	bond dissociation enthalpy (kcal/mol)
C-C	[C]#C + O=Cc1[c]coc1	147.0
C-C	C#Cc1[c]coc1 + [CH]=O	105.6
C-H	[C]#Cc1cocc1C=O + [H]	130.8
C-H	C#Cc1[c]occ1C=O + [H]	121.2
C-H	C#Cc1co[c]c1C=O + [H]	120.8
C-H	C#Cc1cocc1[C]=O + [H]	90.5

## O=C(O)c1nc[nH]n1

bond	radicals formed	bond dissociation enthalpy (kcal/mol)
C-O	O=[C]c1nc[nH]n1 + [OH]	109.5
C-C	O=[C]O + [c]1nc[nH]n1	108.5
O-H	[O]C(=O)c1nc[nH]n1 + [H]	110.4
C-H	O=C(O)c1n[c][nH]n1 + [H]	119.4
N-H	O=C(O)C1=N[N]C=N1 + [H]	112.1

## C=CCOC=C[N+](=O)[O-]

bond	radicals formed	bond dissociation enthalpy (kcal/mol)
C-C	[CH]=C + [CH2]OC=C[N+](=O)[O-]	100.1
C-O	[CH2]C=C + [O]C=C[N+](=O)[O-]	55.2
C-O	C=CC[O] + [CH]=C[N+](=O)[O-]	104.4
C-H	[CH]=CCOC=C[N+](=O)[O-] + [H]	111.7
C-H	C=[C]COC=C[N+](=O)[O-] + [H]	109.7
C-H	C=C[CH]OC=C[N+](=O)[O-] + [H]	83.9
C-H	C=CCO[C]=C[N+](=O)[O-] + [H]	111.3
C-H	C=CCOC=[C][N+](=O)[O-] + [H]	117.3
C-N	[CH]=COCC=C + O=[N+][O-]	73.1